## Reaction energies (computed, gas phase, 298.15 K, from a machine-learned potential, ±2 kJ/mol)

reaction: type; reaction enthalpy (kJ/mol); Gibbs energy of reaction (kJ/mol); log10 K
N#CC(C=O)CCF + water, O → NC(=O)C(C=O)CCF: addition of water to the C≡N bond; -88.8; -37.6; 6.6
N#CC(C=O)CCF + methylamine, CN → CN=CC(C#N)CCF + water, O: imine formation with methylamine; -27.8; -21.8; 3.8
N#CC(C=O)CCF + methane, C → acetaldehyde, CC=O + N#CCCCF: exchange of groups with methane; -1.5; -10.0; 1.7
N#CC(C=O)CCF + chlorine, ClCl → N#CC(Cl)(C=O)CCF + hydrogen chloride, Cl: chlorination of a saturated carbon; -94.0; -90.1; 15.8
N#CC(C=O)CCF + hydrogen, [H][H] → N#CC(CO)CCF: hydrogenation of the C=O bond; -86.9; -49.3; 8.6
N#CC(C=O)CCF + water, O → N#CC(CCF)C(O)O: hydration of the carbonyl group; -37.6; 14.1; -2.5
N#CC(C=O)CCF + hydrogen peroxide, OO → N#CC(CCF)C(=O)O + water, O: oxidation of the C(=O)-H group with hydrogen peroxide; -364.4; -357.9; 62.7
N#CC(C=O)CCF + chlorine, ClCl → N#CC(C=O)CC(F)Cl + hydrogen chloride, Cl: chlorination of a saturated carbon; -124.7; -122.1; 21.4